Electron affinities of radicals, calculated (gas phase, 298.15 K, machine-learned potential, ±2 kJ/mol):

radical	anion	electron affinity (kJ/mol)
O=C[CH]OC(=O)CC(F)(F)F	O=C[CH-]OC(=O)CC(F)(F)F	246.7
O=CCOC(=O)[CH]C(F)(F)F	O=CCOC(=O)[CH-]C(F)(F)F	302.4
O=C[CH]OC(=O)CC1CC1	O=C[CH-]OC(=O)CC1CC1	190.9
O=CCOC(=O)[CH]C1CC1	O=CCOC(=O)[CH-]C1CC1	184.4
O=C[CH]OC(=O)CF	O=C[CH-]OC(=O)CF	205.2
O=CCOC(=O)[CH]F	O=CCOC(=O)[CH-]F	202.3
O=C[CH]OC(=O)CO	O=C[CH-]OC(=O)CO	229.3
O=CCOC(=O)[CH]O	O=CCOC(=O)[CH-]O	159.6
[O]CC(=O)OCC=O	O=CCOC(=O)C[O-]	263.7
O=C[CH]OC(=O)C[N+](=O)[O-]	O=C[CH-]OC(=O)C[N+](=O)[O-]	268.1
[N-]=[N+]=C[CH]C(=O)OCBr	[N-]=[N+]=C[CH-]C(=O)OCBr	185.1
[N-]=[N+]=C[CH]C(=O)OCC(=O)O	[N-]=[N+]=C[CH-]C(=O)OCC(=O)O	221.7
[N-]=[N+]=CCC(=O)O[CH]C(=O)O	[N-]=[N+]=CCC(=O)O[CH-]C(=O)O	203.0
[N-]=[N+]=CCC(=O)OCC([O])=O	[N-]=[N+]=CCC(=O)OCC(=O)[O-]	388.9
[N-]=[N+]=C[CH]C(=O)OCc1ccccc1	[N-]=[N+]=C[CH-]C(=O)OCc1ccccc1	155.2